Calculated electron affinities of radicals (gas phase, 298.15 K, machine-learned potential, ±0.5 kcal/mol)

radical,anion,electron affinity (kcal/mol)
[CH2]C(=O)NC(O)Cc1ccc(F)cc1,[CH2-]C(=O)NC(O)Cc1ccc(F)cc1,47.7
[CH2]C(=O)NCC(O)CCl,[CH2-]C(=O)NCC(O)CCl,52.1
CC(=O)NC([O])Cc1ccc(F)cc1,CC(=O)NC([O-])Cc1ccc(F)cc1,66.8
CC(=O)NCC([O])CCl,CC(=O)NCC([O-])CCl,70.0
CC(=O)[N]C(O)Cc1ccc(F)cc1,CC(=O)[N-]C(O)Cc1ccc(F)cc1,75.2
CC(=O)[N]CC(O)CCl,CC(=O)[N-]CC(O)CCl,76.0